Enthalpies of homolysis (computed, gas phase, 298.15 K, machine-learned potential, ±1.9 kJ/mol):

O=CC1CCCNC1:

bond: radicals formed, enthalpy of homolysis (kJ/mol)
C-C: [CH]=O (formyl radical) + [CH]1CCCNC1, 351.9
C-H: O=C[C]1CCCNC1 + [H] (hydrogen atom), 369.9
C-H: O=[C]C1CCCNC1 + [H] (hydrogen atom), 374.4
C-H: O=CC1[CH]NCCC1 + [H] (hydrogen atom), 385.7
C-H: O=CC1CC[CH]NC1 + [H] (hydrogen atom), 386.0
N-H: O=CC1CCC[N]C1 + [H] (hydrogen atom), 401.4
C-H: O=CC1[CH]CCNC1 + [H] (hydrogen atom), 417.8
C-H: O=CC1C[CH]CNC1 + [H] (hydrogen atom), 419.2

C=CC(O)[Si](C)(C)C:

C-Si: C=C[CH]O + C[Si](C)C, 287.3
C-O: C=C[CH][Si](C)(C)C + [OH] (hydroxyl radical), 321.9
C-H: C=C[C](O)[Si](C)(C)C + [H] (hydrogen atom), 322.3
C-Si: C=CC(O)[Si](C)C + [CH3] (methyl radical), 390.1
C-C: [CH]=C (vinyl radical) + C[Si](C)(C)[CH]O, 390.6
O-H: C=CC([O])[Si](C)(C)C + [H] (hydrogen atom), 392.5
C-H: [CH2][Si](C)(C)C(O)C=C + [H] (hydrogen atom), 422.8
C-H: C=[C]C(O)[Si](C)(C)C + [H] (hydrogen atom), 452.4
C-H: [CH]=CC(O)[Si](C)(C)C + [H] (hydrogen atom), 467.0